## Heats of reaction, computed (isolated molecules, 298.15 K, ±0.03 eV)

| reaction | type | reaction enthalpy (eV) |
| --- | --- | --- |
| Nc1c[nH]c(CO)n1 + nitric acid, O[N+](=O)[O-] → Nc1nc(CO)[nH]c1[N+](=O)[O-] + water, O | nitration of the aromatic ring with nitric acid | -1.565 |
| Nc1c[nH]c(CO)n1 + chlorine, ClCl → Nc1nc(CO)[nH]c1Cl + hydrogen chloride, Cl | chlorination of the aromatic ring | -1.158 |
| Nc1c[nH]c(CO)n1 → Nc1c[nH]c(C=O)n1 + hydrogen, [H][H] | loss of hydrogen from the alcohol | 0.571 |
| Nc1c[nH]c(CO)n1 + chlorine, ClCl → Nc1c[nH]c(C(O)Cl)n1 + hydrogen chloride, Cl | chlorination of a saturated carbon | -1.451 |